Relaxed molecules, calculated positions (Å). Atoms in the order of the SMILES, hydrogens last

## CC(=O)N/C=C\C=N\Br

atom x y z
C1 0.472 0.210 2.688
C2 -0.630 -0.154 1.730
O3 -1.732 -0.503 2.089
N4 -0.284 -0.078 0.392
C5 -1.167 -0.397 -0.604
C6 -0.880 -0.332 -1.922
C7 0.391 0.077 -2.480
N8 1.372 0.424 -1.720
Br9 2.924 0.911 -2.666
H10 0.056 0.833 3.474
H11 1.298 0.725 2.202
H12 0.845 -0.705 3.146
H13 0.640 0.223 0.107
H14 -2.137 -0.712 -0.248
H15 -1.652 -0.605 -2.624
H16 0.483 0.082 -3.563

## CP(C)/C=C/C=C\C=C/C#N

atom x y z
C1 2.371 0.276 2.978
P2 0.874 1.087 2.281
C3 1.579 2.765 2.009
C4 0.983 0.465 0.581
C5 -0.070 -0.083 -0.050
C6 -0.004 -0.574 -1.410
C7 -1.020 -1.119 -2.118
C8 -2.364 -1.307 -1.628
C9 -3.368 -1.830 -2.359
C10 -3.189 -2.251 -3.711
N11 -3.049 -2.595 -4.810
H12 2.190 -0.791 3.096
H13 3.246 0.422 2.343
H14 2.576 0.696 3.963
H15 0.868 3.371 1.450
H16 1.747 3.242 2.973
H17 2.523 2.726 1.463
H18 1.932 0.544 0.050
H19 -1.008 -0.156 0.488
H20 0.960 -0.487 -1.899
H21 -0.827 -1.439 -3.134
H22 -2.595 -1.013 -0.613
H23 -4.358 -1.951 -1.944

## C=C[C@@H](OC(F)(F)F)S/C=C/COC

atom x y z
C1 -2.299 0.097 1.506
C2 -1.415 1.083 1.635
C3 -0.036 0.927 2.188
O4 0.169 -0.449 2.543
C5 0.778 -0.660 3.718
F6 0.909 -1.963 3.885
F7 1.986 -0.098 3.789
F8 0.072 -0.174 4.747
S9 1.229 1.516 1.031
C10 0.784 0.602 -0.399
C11 0.867 1.134 -1.617
C12 0.631 0.364 -2.873
O13 0.291 -0.965 -2.579
C14 0.032 -1.703 -3.752
H15 -3.273 0.294 1.087
H16 -2.068 -0.912 1.811
H17 -1.651 2.090 1.316
H18 0.093 1.557 3.069
H19 0.522 -0.437 -0.257
H20 1.131 2.178 -1.741
H21 -0.173 0.844 -3.450
H22 1.532 0.396 -3.501
H23 -0.812 -1.280 -4.305
H24 -0.209 -2.718 -3.449
H25 0.908 -1.722 -4.407

## C#CCCC(=O)OC(=O)CC=C

atom x y z
C1 -1.648 1.355 4.208
C2 -0.946 1.351 3.228
C3 -0.124 1.338 2.020
C4 -0.930 0.879 0.810
C5 -0.094 0.860 -0.436
O6 1.064 1.161 -0.514
O7 -0.849 0.483 -1.506
C8 -0.224 0.094 -2.697
O9 -0.680 0.484 -3.725
C10 0.908 -0.894 -2.551
C11 0.619 -1.969 -1.544
C12 1.342 -2.162 -0.443
H13 -2.261 1.363 5.075
H14 0.281 2.331 1.838
H15 0.730 0.676 2.163
H16 -1.329 -0.125 0.959
H17 -1.788 1.528 0.636
H18 1.800 -0.341 -2.263
H19 1.062 -1.312 -3.544
H20 -0.229 -2.612 -1.751
H21 1.108 -2.959 0.248
H22 2.190 -1.530 -0.214

## C=C[C@@H](Cc1ccccc1)C[C@@H](N)C=C

atom x y z
C1 1.101 -1.353 -3.328
C2 0.860 -0.261 -2.604
C3 0.669 -0.248 -1.118
C4 1.748 0.634 -0.466
C5 1.674 0.644 1.036
C6 1.293 1.787 1.735
C7 1.200 1.780 3.124
C8 1.487 0.622 3.835
C9 1.870 -0.527 3.149
C10 1.963 -0.514 1.763
C11 -0.733 0.242 -0.751
C12 -1.837 -0.698 -1.213
N13 -1.647 -2.009 -0.575
C14 -3.223 -0.160 -0.976
C15 -3.546 0.975 -0.355
H16 1.239 -1.303 -4.399
H17 1.164 -2.327 -2.860
H18 0.794 0.704 -3.103
H19 0.778 -1.269 -0.748
H20 1.652 1.656 -0.843
H21 2.726 0.268 -0.785
H22 1.068 2.692 1.186
H23 0.904 2.678 3.648
H24 1.418 0.613 4.914
H25 2.098 -1.433 3.694
H26 2.261 -1.412 1.236
H27 -0.800 0.360 0.334
H28 -0.893 1.232 -1.189
H29 -1.717 -0.866 -2.287
H30 -1.858 -1.928 0.414
H31 -2.307 -2.678 -0.952
H32 -4.025 -0.805 -1.327
H33 -4.580 1.250 -0.206
H34 -2.797 1.656 0.022

## OCNC(=S)NC(F)F

atom x y z
O1 -1.999 0.205 -2.127
C2 -1.829 1.007 -0.996
N3 -1.105 0.351 0.074
C4 0.219 0.091 -0.031
S5 1.136 0.558 -1.334
N6 0.720 -0.602 1.038
C7 2.082 -0.935 1.174
F8 2.748 0.002 1.894
F9 2.165 -2.080 1.888
H10 -1.125 0.124 -2.530
H11 -2.820 1.241 -0.619
H12 -1.293 1.925 -1.233
H13 -1.641 -0.222 0.705
H14 0.185 -0.623 1.892
H15 2.556 -1.043 0.206